Interaction energies, computed (gas phase, molecules kept rigid in the shapes that they have in contact, zero with the same shapes far apart, machine-learned potential, ±0.4 kJ/mol)

**CC[SiH2]C and fluoromethane, CF, Si···F**

distance (Å),interaction energy (kJ/mol)
3.05,-5.4
3.25,-9.1
3.45,-9.9
3.65,-9.4
3.85,-8.3
4.15,-6.4
4.45,-4.9
4.95,-3.0
5.45,-1.9
6.45,-0.9
7.45,-0.5
9.45,-0.2

**formaldehyde, C=O and acetonitrile, CC#N, O···C**

distance (Å),interaction energy (kJ/mol)
2.74,-11.2
2.94,-18.6
3.14,-20.3
3.34,-19.3
3.54,-17.3
3.84,-13.9
4.14,-10.9
4.64,-7.4
5.14,-5.1
6.14,-2.8
7.14,-1.7
9.14,-0.8